A relaxed molecule, computed positions (Å). Atoms in no particular order

H1: at (-0.57, 1.54, 1.22)
H2: at (-1.73, 1.80, -0.07)
O3: at (1.58, 0.28, 1.10)
H4: at (0.40, 1.60, -1.18)
C5: at (-1.83, -0.15, 0.79)
H6: at (1.43, -1.89, -0.89)
C7: at (2.01, -0.96, -0.85)
H8: at (2.97, -1.13, -0.39)
O9: at (-1.00, -1.23, 1.18)
H10: at (-2.53, 0.12, 1.59)
H11: at (-0.42, -0.92, 1.87)
H12: at (-0.37, 0.06, -1.45)
C13: at (0.03, 0.71, -0.67)
C14: at (1.23, 0.05, -0.03)
H15: at (-2.42, -0.53, -0.05)
C16: at (-1.04, 1.07, 0.35)
Cl17: at (2.26, -0.42, -2.53)

SMILES: O=C(CCl)CCCO